Reaction enthalpies from bond strengths, calculated (isolated molecules, 298.15 K, bond dissociation enthalpies in kJ/mol, ±2 kJ/mol)

CC(C)(CN)CN + BrBr (bromine) -> CC(C)(CN)CBr + NBr
Broken: C-N in CC(C)(CN)CN 362.1, Br-Br in BrBr (bromine) 192.5
Formed: C-Br in CC(C)(CN)CBr 303.7, N-Br in NBr 217.8
ΔH = 554.6 - 521.5 = 33.1 kJ/mol

CC1CC(C(=O)O)CO1 + Cl (hydrogen chloride) -> O=C(O)C1COC(CCl)C1 + [H][H] (hydrogen)
Broken: C-H in CC1CC(C(=O)O)CO1 430.6, Cl-H in Cl (hydrogen chloride) 431.1
Formed: C-Cl in O=C(O)C1COC(CCl)C1 357.9, H-H in [H][H] (hydrogen) 435.4
ΔH = 861.7 - 793.3 = 68.4 kJ/mol